Conformers (calculated, isolated molecules, atoms numbered as in the SMILES, hydrogens last, machine-learned potential, ±0.1 kcal/mol)

C#C[C@]1(OCC)C[C@@H]2c3c[nH]cc3CC[C@H]21

{"conformer": "1", "shape": "C2-C3-O4-C5 56°; C3-O4-C5-C6 172°", "energy_above_the_lowest_kcal_per_mol": 0.00}
{"conformer": "2", "shape": "C2-C3-O4-C5 -58°; C3-O4-C5-C6 -176°", "energy_above_the_lowest_kcal_per_mol": 0.22}
{"conformer": "3", "shape": "C2-C3-O4-C5 -41°; C3-O4-C5-C6 -64°", "energy_above_the_lowest_kcal_per_mol": 2.03}

C#C[C@]1(OCC)C[C@@H]2c3c[nH]cc3CC[C@@H]21

{"conformer": "1", "shape": "C2-C3-O4-C5 57°; C3-O4-C5-C6 175°", "energy_above_the_lowest_kcal_per_mol": 0.00}
{"conformer": "2", "shape": "C2-C3-O4-C5 -58°; C3-O4-C5-C6 -176°", "energy_above_the_lowest_kcal_per_mol": 0.09}
{"conformer": "3", "shape": "C2-C3-O4-C5 57°; C3-O4-C5-C6 173°", "energy_above_the_lowest_kcal_per_mol": 0.14}

C#C[C@]1(OCC)CCN1CC

{"conformer": "1", "shape": "C2-C3-O4-C5 -178°; C3-O4-C5-C6 -162°; C8-N9-C10-C11 -178°", "energy_above_the_lowest_kcal_per_mol": 0.00}
{"conformer": "2", "shape": "C2-C3-O4-C5 -176°; C3-O4-C5-C6 -162°; C8-N9-C10-C11 73°", "energy_above_the_lowest_kcal_per_mol": 0.38}
{"conformer": "3", "shape": "C2-C3-O4-C5 -61°; C3-O4-C5-C6 -178°; C8-N9-C10-C11 72°", "energy_above_the_lowest_kcal_per_mol": 0.99}
{"conformer": "4", "shape": "C2-C3-O4-C5 62°; C3-O4-C5-C6 -175°; C8-N9-C10-C11 177°", "energy_above_the_lowest_kcal_per_mol": 1.16}
{"conformer": "5", "shape": "C2-C3-O4-C5 -56°; C3-O4-C5-C6 -173°; C8-N9-C10-C11 -72°", "energy_above_the_lowest_kcal_per_mol": 1.92}

C#C[C@]1(OCC)c2n[nH]nc2N(C)[C@]1(/C(C)=N/O)S(=O)(=O)NC=O

{"conformer": "1", "shape": "C2-C3-O4-C5 24°; C3-O4-C5-C6 172°; N12-C14-C15-C16 23°; C15-N17-O18-H38 180°; N12-C14-S19-O20 69°", "energy_above_the_lowest_kcal_per_mol": 0.00}
{"conformer": "2", "shape": "C2-C3-O4-C5 -61°; C3-O4-C5-C6 -175°; N12-C14-C15-C16 -159°; C15-N17-O18-H38 -179°; N12-C14-S19-O20 -157°", "energy_above_the_lowest_kcal_per_mol": 0.38}
{"conformer": "3", "shape": "C2-C3-O4-C5 -61°; C3-O4-C5-C6 -172°; N12-C14-C15-C16 35°; C15-N17-O18-H38 -179°; N12-C14-S19-O20 -165°", "energy_above_the_lowest_kcal_per_mol": 0.90}
{"conformer": "4", "shape": "C2-C3-O4-C5 -92°; C3-O4-C5-C6 68°; N12-C14-C15-C16 -156°; C15-N17-O18-H38 -179°; N12-C14-S19-O20 -162°", "energy_above_the_lowest_kcal_per_mol": 1.17}
{"conformer": "5", "shape": "C2-C3-O4-C5 -90°; C3-O4-C5-C6 66°; N12-C14-C15-C16 179°; C15-N17-O18-H38 -179°; N12-C14-S19-O20 -170°", "energy_above_the_lowest_kcal_per_mol": 2.07}

C#C[C@]1(OCC)c2n[nH]nc2N(C)[C@]1(/C(C)=N\O)S(=O)(=O)NC=O

{"conformer": "1", "shape": "C2-C3-O4-C5 -65°; C3-O4-C5-C6 -179°; N12-C14-C15-C16 -136°; C15-N17-O18-H38 178°; N12-C14-S19-O20 60°", "energy_above_the_lowest_kcal_per_mol": 0.00}
{"conformer": "2", "shape": "C2-C3-O4-C5 -30°; C3-O4-C5-C6 -70°; N12-C14-C15-C16 -14°; C15-N17-O18-H38 175°; N12-C14-S19-O20 -61°", "energy_above_the_lowest_kcal_per_mol": 1.69}
{"conformer": "3", "shape": "C2-C3-O4-C5 -164°; C3-O4-C5-C6 108°; N12-C14-C15-C16 -11°; C15-N17-O18-H38 -175°; N12-C14-S19-O20 -57°", "energy_above_the_lowest_kcal_per_mol": 2.52}
{"conformer": "4", "shape": "C2-C3-O4-C5 -69°; C3-O4-C5-C6 -118°; N12-C14-C15-C16 -142°; C15-N17-O18-H38 178°; N12-C14-S19-O20 -59°", "energy_above_the_lowest_kcal_per_mol": 4.03}

C#C[C@]1(OCC)c2n[nH]nc2N(C)[C@@]1(/C(C)=N\O)S(=O)(=O)NC=O

{"conformer": "1", "shape": "C2-C3-O4-C5 -58°; C3-O4-C5-C6 -168°; N12-C14-C15-C16 130°; C15-N17-O18-H38 -176°; N12-C14-S19-O20 -57°; hydrogen bond N22-H···O4 2.08 Å", "energy_above_the_lowest_kcal_per_mol": 0.00}
{"conformer": "2", "shape": "C2-C3-O4-C5 -62°; C3-O4-C5-C6 -175°; N12-C14-C15-C16 161°; C15-N17-O18-H38 1°; N12-C14-S19-O20 52°; hydrogen bond N22-H···O4 2.06 Å", "energy_above_the_lowest_kcal_per_mol": 5.87}
{"conformer": "3", "shape": "C2-C3-O4-C5 -66°; C3-O4-C5-C6 170°; N12-C14-C15-C16 158°; C15-N17-O18-H38 -179°; N12-C14-S19-O20 53°", "energy_above_the_lowest_kcal_per_mol": 6.26}
{"conformer": "4", "shape": "C2-C3-O4-C5 35°; C3-O4-C5-C6 -106°; N12-C14-C15-C16 -27°; C15-N17-O18-H38 -171°; N12-C14-S19-O20 158°", "energy_above_the_lowest_kcal_per_mol": 9.65}